Vibrations (calculated, gas phase, harmonic):

N#CCC[C@H](Br)C=O, C5H6BrNO

Frequencies (harmonic, cm-1): 39, 73, 110, 164, 203, 259, 308, 363, 378, 556, 567, 700, 820, 852, 918, 1013, 1036, 1048, 1135, 1169, 1238, 1258, 1330, 1365, 1402, 1420, 1478, 1482, 1778, 2296, 2980, 3064, 3074, 3085, 3119, 3125
Zero-point energy: 64.6 kcal/mol
Entropy at 298.15 K (vibrations below 60 cm^-1 counted as 60): 399.2 J/(mol K)
Rotational constants (GHz): 1.591, 1.004, 0.715

N#CCC[C@H](Br)OC(F)(F)F, C5H5BrF3NO

Frequencies (harmonic, cm-1): 28, 40, 67, 81, 147, 174, 234, 248, 302, 364, 406, 442, 473, 563, 604, 632, 690, 732, 817, 875, 890, 1010, 1026, 1091, 1138, 1206, 1222, 1229, 1264, 1288, 1319, 1364, 1380, 1430, 1481, 1484, 2299, 3078, 3080, 3120, 3126, 3141
Zero-point energy: 65.2 kcal/mol
Entropy at 298.15 K (vibrations below 60 cm^-1 counted as 60): 450.3 J/(mol K)
Rotational constants (GHz): 0.805, 0.659, 0.427

N#CCCC[C@H](Br)C(N)=O, C6H9BrN2O

Frequencies (harmonic, cm-1): 35, 51, 61, 142, 159, 201, 211, 252, 306, 372, 378, 401, 438, 530, 575, 599, 712, 753, 793, 838, 873, 928, 969, 1051, 1085, 1110, 1117, 1190, 1204, 1244, 1299, 1345, 1350, 1384, 1394, 1407, 1490, 1496, 1497, 1622, 1753, 2293, 3055, 3061, 3073, 3101, 3113, 3122, 3140, 3592, 3725
Zero-point energy: 94.2 kcal/mol
Entropy at 298.15 K (vibrations below 60 cm^-1 counted as 60): 444.9 J/(mol K)
Rotational constants (GHz): 1.225, 0.616, 0.460

N#CCCC[C@H](Br)C1CC1, C8H12BrN

Frequencies (harmonic, cm-1): 41, 42, 85, 127, 145, 156, 224, 284, 309, 328, 379, 434, 461, 586, 614, 764, 782, 836, 856, 872, 918, 939, 948, 994, 1040, 1057, 1080, 1085, 1130, 1136, 1166, 1180, 1201, 1221, 1225, 1262, 1297, 1333, 1355, 1393, 1398, 1440, 1477, 1479, 1488, 1496, 1519, 2293, 3033, 3062, 3066, 3082, 3096, 3111, 3118, 3143, 3149, 3168, 3232, 3245
Zero-point energy: 116.3 kcal/mol
Entropy at 298.15 K (vibrations below 60 cm^-1 counted as 60): 443.0 J/(mol K)
Rotational constants (GHz): 1.053, 0.711, 0.485